## Computed bond lengths and angles (gas phase, atoms numbered as in the SMILES, hydrogens last)

### CS(=O)(=O)[C@@H]1NC[C@@H](O)[C@@H]1C=O

bond: length (Å)
- C1-S2: 1.764
- S2=O3: 1.442
- S2=O4: 1.440
- S2-C5: 1.840
- C5-N6: 1.438
- N6-C7: 1.472
- C7-C8: 1.538
- C8-O9: 1.420
- C8-C10: 1.530
- C10-C11: 1.504
- C11=O12: 1.208
- C10-C5: 1.525

angle: value (degrees)
- C1-S2-O3: 108.8
- C1-S2-O4: 107.6
- C1-S2-C5: 106.6
- O3-S2-O4: 119.3
- O3-S2-C5: 108.1
- O4-S2-C5: 105.7
- S2-C5-N6: 109.7
- S2-C5-C10: 112.1
- N6-C5-C10: 102.1
- C5-N6-C7: 107.1
- N6-C7-C8: 104.8
- C7-C8-O9: 114.3
- C7-C8-C10: 104.4
- O9-C8-C10: 106.8

### CS(=O)(=O)[C@@H]1NC[C@H](O)[C@H]1C=O

bond: length (Å)
- C1-S2: 1.766
- S2=O3: 1.445
- S2=O4: 1.436
- S2-C5: 1.817
- C5-N6: 1.436
- N6-C7: 1.464
- C7-C8: 1.541
- C8-O9: 1.405
- C8-C10: 1.552
- C10-C11: 1.513
- C11=O12: 1.205
- C10-C5: 1.519

angle: value (degrees)
- C1-S2-O3: 107.9
- C1-S2-O4: 108.5
- C1-S2-C5: 104.6
- O3-S2-O4: 119.0
- O3-S2-C5: 109.1
- O4-S2-C5: 106.8
- S2-C5-N6: 111.0
- S2-C5-C10: 111.4
- N6-C5-C10: 103.1
- C5-N6-C7: 107.9
- N6-C7-C8: 104.3
- C7-C8-O9: 113.2
- C7-C8-C10: 104.5
- O9-C8-C10: 113.4

### CS(=O)(=O)[C@@H]1NC[C@@H](S)CN1/C=C/n1cccn1

bond: length (Å)
- C1-S2: 1.771
- S2=O3: 1.441
- S2=O4: 1.442
- S2-C5: 1.906
- C5-N6: 1.427
- N6-C7: 1.458
- C7-C8: 1.521
- C8-S9: 1.814
- C8-C10: 1.522
- C10-N11: 1.455
- N11-C12: 1.389
- C12=C13: 1.339
- C13-N14: 1.407
- N14:C15: 1.355
- C15:C16: 1.376
- C16:C17: 1.406
- C17:N18: 1.330
- N11-C5: 1.420
- N18:N14: 1.346

angle: value (degrees)
- C1-S2-O3: 108.1
- C1-S2-O4: 107.1
- C1-S2-C5: 108.4
- O3-S2-O4: 119.4
- O3-S2-C5: 107.5
- O4-S2-C5: 106.0
- S2-C5-N6: 110.8
- S2-C5-N11: 115.0
- N6-C5-N11: 112.1
- C5-N6-C7: 114.8
- N6-C7-C8: 108.3
- C7-C8-S9: 112.8
- C7-C8-C10: 108.3
- S9-C8-C10: 113.0